## Tautomers, computed (gas phase, 298.15 K, ±0.016 to 0.04 eV)

| tautomer A | tautomer B | ΔH (A to B) (eV) | ΔG (A to B) (eV) | B at equilibrium (%) |
| --- | --- | --- | --- | --- |
| CCc1nccc(Br)n1 | CC=C1N=C(Br)C=CN1 | 0.928 | 0.901 | <1 |
| CCc1nccc(Br)n1 | CC=C1N=CC=C(Br)N1 | 1.082 | 1.051 | <1 |
| CC(C)(C)N1CC(S)CC1=O | CC(C)(C)N1CC(S)C=C1O | 1.139 | 1.136 | <1 |
| O=C(CC1CC1)Nc1cccc(O)c1 | O=C1C=C(NC(O)=CC2CC2)C=CC1 | 1.603 | 1.575 | <1 |
| O=C(CC1CC1)Nc1cccc(O)c1 | OC(=CC1CC1)Nc1cccc(O)c1 | 1.029 | 1.026 | <1 |
| O=C(CC1CC1)Nc1cccc(O)c1 | O=C1C=CCC(N=C(O)CC2CC2)=C1 | 1.119 | 1.108 | <1 |
| O=C(CC1CC1)Nc1cccc(O)c1 | O=C(CC1CC1)N=C1C=CCC(O)=C1 | 1.176 | 1.159 | <1 |
| CCc1nc2ccc(Cc3ccccc3)cc2[nH]1 | CC=C1Nc2ccc(Cc3ccccc3)cc2N1 | 0.897 | 0.856 | <1 |
| CCc1nc2ccc(Cc3ccccc3)cc2[nH]1 | CCc1nc2cc(Cc3ccccc3)ccc2[nH]1 | 0.011 | 0.011 | 40 |
| CC(=O)NCC=CC(=O)OO | CC(O)=NCC=CC(=O)OO | 0.543 | 0.562 | <1 |
| CC(=O)NCC=CC(=O)OO | C=C(O)NCC=CC(=O)OO | 1.062 | 1.097 | <1 |
| ON=Cc1ccsc1 | O=NCc1ccsc1 | 0.809 | 0.783 | <1 |
| CC(=O)NCOC[N+](=O)[O-] | C=C(O)NCOC=[N+]([O-])O | 1.793 | 1.806 | <1 |
| CC(=O)NCOC[N+](=O)[O-] | C=C(O)NCOC[N+](=O)[O-] | 1.068 | 1.084 | <1 |
| CC(=O)NCOC[N+](=O)[O-] | CC(O)=NCOC=[N+]([O-])O | 1.231 | 1.225 | <1 |
| CC(=O)NCOC[N+](=O)[O-] | CC(O)=NCOC[N+](=O)[O-] | 0.637 | 0.636 | <1 |
| Nc1sccc1C#CC1(C(=O)Nc2nnsc2Cl)CCCCS1 | N=C1SC=CC1C#CC1(C(O)=Nc2nnsc2Cl)CCCCS1 | 1.157 | 1.175 | <1 |
| Nc1sccc1C#CC1(C(=O)Nc2nnsc2Cl)CCCCS1 | N=C1SC=CC1C#CC1(C(=O)Nc2nnsc2Cl)CCCCS1 | 0.803 | 0.800 | <1 |
| Nc1sccc1C#CC1(C(=O)Nc2nnsc2Cl)CCCCS1 | Nc1sccc1C#CC1(C(O)=Nc2nnsc2Cl)CCCCS1 | 0.324 | 0.355 | <1 |